## Electron affinities of radicals (computed, isolated molecules, 298.15 K, ±0.5 kcal/mol)

radical: anion; electron affinity (kcal/mol)
- [NH]CCC#CCc1ccccc1: [NH-]CCC#CCc1ccccc1; 21.4
- [NH]Cc1ccc2cc(S)oc2c1: [NH-]Cc1ccc2cc(S)oc2c1; 26.6
- [CH2]C(=O)NC(C)CCC: [CH2-]C(=O)NC(C)CCC; 36.3
- C#Cc1c[nH]c2cc([O])ccc12: C#Cc1c[nH]c2cc([O-])ccc12; 50.5
- [CH2]C(=O)c1c(C)cccc1C#Cc1ccccc1: [CH2-]C(=O)c1c(C)cccc1C#Cc1ccccc1; 50.6
- [S]C1C=C(CCl)C1: [S-]C1C=C(CCl)C1; 53.7
- CN(Cc1ccc([N+](=O)[O-])cc1)C(=O)[CH]CCO: CN(Cc1ccc([N+](=O)[O-])cc1)C(=O)[CH-]CCO; 55.2
- O=C(Cl)[CH]c1cccs1: O=C(Cl)[CH-]c1cccs1; 58.0
- NCc1ccc2cc([S])oc2c1: NCc1ccc2cc([S-])oc2c1; 59.6
- C#CC1=C[N]c2cc(O)ccc21: C#Cc1c[n-]c2cc(O)ccc12; 59.6
- CCCC(C)[N]C(C)=O: CCCC(C)[N-]C(C)=O; 62.2
- [C]#Cc1c[nH]c2cc(O)ccc12: [C-]#Cc1c[nH]c2cc(O)ccc12; 63.3
- CN(Cc1ccc([N+](=O)[O-])cc1)C(=O)CCC[O]: CN(Cc1ccc([N+](=O)[O-])cc1)C(=O)CCC[O-]; 64.7
- [C]#Cc1ncccc1Br: [C-]#Cc1ncccc1Br; 82.4